Bond dissociation enthalpies (computed, gas phase, 298.15 K, machine-learned potential, ±0.02 eV)

**c1cc2cnncc2o1**

| bond | radicals formed | bond dissociation enthalpy (eV) |
| --- | --- | --- |
| C-H | [c]1nncc2occc12 + hydrogen atom, [H] | 4.701 |
| C-H | [c]1nncc2ccoc12 + hydrogen atom, [H] | 4.721 |
| C-H | [c]1cc2cnncc2o1 + hydrogen atom, [H] | 5.208 |
| C-H | [c]1coc2cnncc12 + hydrogen atom, [H] | 5.240 |

**c1cc2cnoc2cn1**

| bond | radicals formed | bond dissociation enthalpy (eV) |
| --- | --- | --- |
| C-H | [c]1nccc2cnoc12 + hydrogen atom, [H] | 4.680 |
| C-H | [c]1cc2cnoc2cn1 + hydrogen atom, [H] | 4.730 |
| C-H | [c]1cncc2oncc12 + hydrogen atom, [H] | 4.949 |
| C-H | [c]1noc2cnccc12 + hydrogen atom, [H] | 5.078 |

**c1cc2cnsc2cn1**

| bond | radicals formed | bond dissociation enthalpy (eV) |
| --- | --- | --- |
| C-H | [c]1nccc2cnsc12 + hydrogen atom, [H] | 4.637 |
| C-H | [c]1cc2cnsc2cn1 + hydrogen atom, [H] | 4.730 |
| C-H | [c]1nsc2cnccc12 + hydrogen atom, [H] | 4.790 |
| C-H | [c]1cncc2sncc12 + hydrogen atom, [H] | 4.933 |

**c1cc2conc2cn1**

| bond | radicals formed | bond dissociation enthalpy (eV) |
| --- | --- | --- |
| C-H | [c]1nccc2conc12 + hydrogen atom, [H] | 4.616 |
| C-H | [c]1cc2conc2cn1 + hydrogen atom, [H] | 4.781 |
| C-H | [c]1cncc2nocc12 + hydrogen atom, [H] | 4.934 |
| C-H | [c]1onc2cnccc12 + hydrogen atom, [H] | 5.177 |

**c1cc2cscc2cn1**

| bond | radicals formed | bond dissociation enthalpy (eV) |
| --- | --- | --- |
| C-H | [c]1nccc2cscc12 + hydrogen atom, [H] | 4.558 |
| C-H | [c]1cc2cscc2cn1 + hydrogen atom, [H] | 4.748 |
| C-H | [c]1cncc2cscc12 + hydrogen atom, [H] | 4.923 |
| C-H | [c]1scc2ccncc12 + hydrogen atom, [H] | 5.149 |
| C-H | [c]1scc2cnccc12 + hydrogen atom, [H] | 5.151 |

**c1cc2ncoc2cn1**

| bond | radicals formed | bond dissociation enthalpy (eV) |
| --- | --- | --- |
| C-H | [c]1nccc2ncoc12 + hydrogen atom, [H] | 4.671 |
| C-H | [c]1cc2ncoc2cn1 + hydrogen atom, [H] | 4.701 |
| C-H | [c]1cncc2ocnc12 + hydrogen atom, [H] | 4.994 |
| C-H | [c]1nc2ccncc2o1 + hydrogen atom, [H] | 5.138 |

**c1cc2nonc2nn1**

| bond | radicals formed | bond dissociation enthalpy (eV) |
| --- | --- | --- |
| C-H | [c]1cc2nonc2nn1 + hydrogen atom, [H] | 4.889 |
| C-H | [c]1cnnc2nonc12 + hydrogen atom, [H] | 4.904 |

**c1cc2nsnc2nn1**

| bond | radicals formed | bond dissociation enthalpy (eV) |
| --- | --- | --- |
| C-H | [c]1cc2nsnc2nn1 + hydrogen atom, [H] | 4.833 |
| C-H | [c]1cnnc2nsnc12 + hydrogen atom, [H] | 4.880 |